Distorted molecules, calculated positions (Å), relaxed positions (Å), forces (meV/Å, ±9) and work on the way back, half of force times distance (meV). Atoms in the order of the SMILES, hydrogens last

## C=C[C@H](N/C=C/c1ccc(Cl)cc1)[N+](=O)[O-]

C1: at (3.669, 0.091, 3.238); relaxed (3.669, 0.091, 3.238); force (14, -17, -29); work (0)
C2: at (2.375, 0.391, 3.189); relaxed (2.375, 0.391, 3.189); force (-67, 68, 42); work (0)
C3: at (1.513, 0.055, 2.019); relaxed (1.513, 0.055, 2.019); force (-321, 31, -422); work (0)
N4: at (0.687, 1.128, 1.641); relaxed (0.687, 1.128, 1.641); force (-1380, 1215, -748); work (0)
C5: at (-0.223, 1.118, 0.513); relaxed (-0.145, 1.016, 0.529); force (6514, -9343, 517); work (735)
C6: at (-0.159, -0.002, -0.345); relaxed (-0.159, -0.002, -0.345); force (-1145, 2938, 921); work (0)
C7: at (-0.995, -0.030, -1.549); relaxed (-0.995, -0.030, -1.549); force (139, -232, -18); work (0)
C8: at (-1.496, 1.126, -2.155); relaxed (-1.496, 1.126, -2.155); force (-39, 46, -57); work (0)
C9: at (-2.309, 1.055, -3.277); relaxed (-2.309, 1.055, -3.277); force (-5, -16, 21); work (0)
C10: at (-2.618, -0.187, -3.817); relaxed (-2.618, -0.187, -3.817); force (12, -35, 20); work (0)
Cl11: at (-3.627, -0.283, -5.221); relaxed (-3.627, -0.283, -5.221); force (5, 8, 1); work (0)
C12: at (-2.119, -1.352, -3.250); relaxed (-2.119, -1.352, -3.250); force (-25, 38, -11); work (0)
C13: at (-1.312, -1.264, -2.125); relaxed (-1.312, -1.264, -2.125); force (-13, -34, -40); work (0)
N14: at (0.666, -1.183, 2.437); relaxed (0.666, -1.183, 2.437); force (-15, -13, 39); work (0)
O15: at (-0.303, -0.971, 3.143); relaxed (-0.303, -0.971, 3.143); force (-11, -6, -3); work (0)
O16: at (1.052, -2.273, 2.054); relaxed (1.052, -2.273, 2.054); force (8, -48, -25); work (0)
H17: at (4.161, -0.410, 2.415); relaxed (4.161, -0.410, 2.415); force (0, 12, 6); work (0)
H18: at (4.265, 0.337, 4.104); relaxed (4.265, 0.337, 4.104); force (0, -6, 2); work (0)
H19: at (1.879, 0.877, 4.021); relaxed (1.879, 0.877, 4.021); force (10, -10, -18); work (0)
H20: at (2.092, -0.318, 1.178); relaxed (2.092, -0.318, 1.178); force (9, -14, 7); work (0)
H21: at (0.294, 1.644, 2.410); relaxed (0.294, 1.644, 2.410); force (188, -11, 227); work (0)
H22: at (-0.798, 1.867, 0.400); relaxed (-0.798, 1.867, 0.400); force (-3911, 5205, -675); work (0)
H23: at (0.442, -0.885, -0.170); relaxed (0.442, -0.885, -0.170); force (31, 229, 288); work (0)
H24: at (-1.233, 2.101, -1.766); relaxed (-1.233, 2.101, -1.766); force (10, -6, -14); work (0)
H25: at (-2.690, 1.952, -3.742); relaxed (-2.690, 1.952, -3.742); force (-3, 16, -7); work (0)
H26: at (-2.365, -2.310, -3.683); relaxed (-2.365, -2.310, -3.683); force (-3, -22, -15); work (0)
H27: at (-0.930, -2.171, -1.675); relaxed (-0.930, -2.171, -1.675); force (-2, 6, -5); work (0)

Sum of the work: 735 meV. Energy above the relaxed shape: 691 meV

## C#CC/C=C/OCO

C1: at (0.113, -3.202, 1.501); relaxed (0.124, -3.225, 1.436); force (-2129, 2791, -2052); work (23)
C2: at (-0.531, -2.368, 0.878); relaxed (-0.519, -2.410, 0.824); force (499, -1006, 983); work (-2)
C3: at (-1.309, -1.364, 0.119); relaxed (-1.293, -1.420, 0.080); force (2373, -4123, -2389); work (181)
C4: at (-0.618, -0.162, -0.139); relaxed (-0.580, -0.117, -0.169); force (1357, 5042, -1658); work (164)
C5: at (0.600, 0.218, 0.265); relaxed (0.650, 0.135, 0.274); force (-859, -6216, 1761); work (244)
O6: at (1.264, 1.292, 0.095); relaxed (1.360, 1.293, 0.131); force (3182, 1448, 255); work (158)
C7: at (0.632, 2.366, -0.330); relaxed (0.668, 2.406, -0.374); force (1122, 3714, -2964); work (160)
O8: at (0.269, 2.299, -1.737); relaxed (0.379, 2.308, -1.737); force (3269, 106, -380); work (180)
H9: at (0.693, -3.914, 1.933); relaxed (0.681, -3.950, 1.975); force (1177, -1499, 1027); work (41)
H10: at (-1.562, -1.860, -0.877); relaxed (-1.588, -1.857, -0.877); force (288, 457, 985); work (-3)
H11: at (-2.202, -1.175, 0.513); relaxed (-2.222, -1.227, 0.621); force (-3643, 541, 2053); work (133)
H12: at (-1.106, 0.619, -0.787); relaxed (-1.119, 0.609, -0.760); force (45, -1099, 691); work (15)
H13: at (1.239, -0.544, 0.803); relaxed (1.223, -0.600, 0.820); force (-861, 880, -470); work (-22)
H14: at (-0.246, 2.553, 0.161); relaxed (-0.291, 2.512, 0.133); force (-2450, 99, 1246); work (36)
H15: at (1.293, 3.270, -0.136); relaxed (1.315, 3.254, -0.159); force (-508, -1161, -423); work (9)
H16: at (1.186, 2.282, -2.231); relaxed (1.212, 2.288, -2.215); force (-2859, 23, 1336); work (-26)

Sum of the work: 1290 meV. Energy above the relaxed shape: 1263 meV

## CS[C@H]1CC[C@@H](S(C)(=O)=O)C1

C1: at (-2.815, -0.812, 0.421); relaxed (-2.914, -0.840, 0.512); force (-12747, 5171, 7136); work (883)
S2: at (-2.894, 0.792, -0.250); relaxed (-2.953, 0.775, -0.290); force (-3973, -396, -1106); work (143)
C3: at (-1.315, 1.170, -0.130); relaxed (-1.232, 1.292, -0.129); force (6006, 6288, -145); work (633)
C4: at (-0.743, 1.138, 1.306); relaxed (-0.627, 1.229, 1.271); force (4502, 4161, -5477); work (546)
C5: at (1.004, 1.333, 0.966); relaxed (0.864, 1.404, 1.007); force (-4649, 2990, 6004); work (555)
C6: at (1.076, 0.644, -0.214); relaxed (1.118, 0.614, -0.295); force (4147, -2043, -8056); work (444)
S7: at (1.839, -0.964, 0.070); relaxed (1.769, -0.990, 0.132); force (-6870, -727, -499); work (234)
C8: at (2.014, -1.781, -1.451); relaxed (2.104, -1.742, -1.433); force (4934, 1434, 1189); work (261)
O9: at (0.765, -1.752, 0.639); relaxed (0.729, -1.748, 0.774); force (94, -174, 519); work (33)
O10: at (2.944, -0.726, 0.850); relaxed (3.024, -0.803, 0.802); force (4433, 213, 1546); work (132)
C11: at (-0.185, 0.548, -1.078); relaxed (-0.245, 0.508, -1.011); force (-2624, -5164, 10805); work (544)
H12: at (-3.974, -1.212, 0.216); relaxed (-3.853, -1.326, 0.257); force (3092, 591, 144); work (156)
H13: at (-2.203, -1.368, 0.093); relaxed (-2.091, -1.450, 0.148); force (8257, -7551, -4583); work (646)
H14: at (-2.873, -0.866, 1.605); relaxed (-2.847, -0.747, 1.593); force (673, 383, -2321); work (45)
H15: at (-1.213, 2.434, -0.516); relaxed (-1.251, 2.335, -0.456); force (-651, -3240, 1331); work (213)
H16: at (-1.016, 1.858, 1.966); relaxed (-1.041, 1.987, 1.933); force (-1119, 2375, 1495); work (143)
H17: at (-0.795, 0.291, 1.725); relaxed (-0.802, 0.247, 1.710); force (-629, -6594, 2867); work (126)
H18: at (1.031, 2.409, 0.892); relaxed (1.097, 2.453, 0.821); force (350, 327, -428); work (34)
H19: at (1.546, 1.091, 1.898); relaxed (1.500, 1.067, 1.824); force (11, -463, -992); work (42)
H20: at (1.898, 1.091, -0.998); relaxed (1.894, 1.077, -0.904); force (-1408, -606, 1820); work (93)
H21: at (2.490, -2.692, -1.201); relaxed (2.461, -2.744, -1.205); force (-408, -1434, 351); work (42)
H22: at (1.229, -1.775, -2.073); relaxed (1.192, -1.793, -2.022); force (-3062, -243, -1635); work (17)
H23: at (2.857, -1.308, -1.926); relaxed (2.877, -1.173, -1.942); force (280, 625, -729); work (51)
H24: at (-0.623, -0.477, -1.047); relaxed (-0.564, -0.532, -1.071); force (1168, 171, -836); work (40)
H25: at (-0.197, 0.949, -1.903); relaxed (-0.209, 0.903, -2.024); force (193, 3902, -8397); work (417)

Sum of the work: 6472 meV. Energy above the relaxed shape: 6330 meV

## N#CC/C(=C\C=O)C1CC1

N1: at (-2.791, -1.164, -1.815); relaxed (-2.809, -1.172, -1.845); force (2691, -767, 3311); work (-71)
C2: at (-2.002, -1.341, -0.927); relaxed (-2.008, -1.279, -1.017); force (-6575, 1437, -7670); work (409)
C3: at (-1.044, -1.429, -0.013); relaxed (-0.996, -1.400, 0.032); force (4206, -140, 5692); work (227)
C4: at (-0.281, -0.143, 0.314); relaxed (-0.280, -0.093, 0.290); force (-268, 1603, -1683); work (60)
C5: at (0.071, 0.290, 1.532); relaxed (0.087, 0.297, 1.524); force (-69, -977, -279); work (-3)
C6: at (-0.113, -0.471, 2.751); relaxed (-0.133, -0.440, 2.779); force (-300, -537, 1570); work (17)
O7: at (-0.421, -1.662, 2.855); relaxed (-0.461, -1.606, 2.872); force (408, 1496, -172); work (32)
C8: at (0.031, 0.725, -0.897); relaxed (0.040, 0.704, -0.917); force (-1250, -386, -338); work (2)
C9: at (1.147, 1.727, -0.979); relaxed (1.149, 1.707, -0.950); force (1001, -1430, 3590); work (67)
C10: at (1.316, 0.410, -1.632); relaxed (1.326, 0.392, -1.654); force (162, -80, 1283); work (-13)
H11: at (-1.451, -1.783, 0.952); relaxed (-1.451, -1.787, 0.939); force (131, -74, -397); work (3)
H12: at (-0.265, -2.140, -0.250); relaxed (-0.263, -2.145, -0.292); force (71, -512, -350); work (9)
H13: at (0.543, 1.245, 1.644); relaxed (0.567, 1.260, 1.638); force (130, 299, -44); work (4)
H14: at (0.048, 0.180, 3.672); relaxed (0.032, 0.156, 3.691); force (-171, -871, -561); work (6)
H15: at (-0.873, 0.969, -1.537); relaxed (-0.809, 0.903, -1.558); force (1258, -532, 775); work (50)
H16: at (0.988, 2.568, -1.523); relaxed (0.995, 2.588, -1.553); force (-510, 2121, -1678); work (45)
H17: at (1.742, 1.938, -0.047); relaxed (1.728, 1.867, -0.054); force (-665, -401, -1107); work (23)
H18: at (1.309, 0.394, -2.661); relaxed (1.294, 0.369, -2.731); force (-105, -167, -2043); work (74)
H19: at (2.017, -0.271, -1.173); relaxed (1.990, -0.323, -1.192); force (-142, -83, 102); work (3)

Sum of the work: 945 meV. Energy above the relaxed shape: 904 meV

## C[S@](=O)C(=O)CC(=O)Br

C1: at (1.909, 0.037, -1.231); relaxed (1.848, 0.044, -1.202); force (-320, -2971, -2248); work (-33)
S2: at (1.078, 1.156, -0.270); relaxed (0.987, 1.279, -0.216); force (-3858, 5633, -13703); work (152)
O3: at (1.340, 0.952, 0.998); relaxed (1.186, 0.973, 1.222); force (2459, -2771, 14602); work (1417)
C4: at (-0.750, 0.711, -0.716); relaxed (-0.701, 0.645, -0.645); force (8085, -1921, 19021); work (937)
O5: at (-1.235, 0.667, -1.643); relaxed (-1.090, 0.638, -1.776); force (-8356, 38, -17720); work (572)
C6: at (-1.554, 0.226, 0.697); relaxed (-1.496, 0.229, 0.574); force (876, 2209, -737); work (74)
C7: at (-0.991, -1.046, 1.238); relaxed (-0.951, -1.066, 1.120); force (5267, -1584, -7798); work (581)
O8: at (-0.092, -1.696, 0.349); relaxed (-0.241, -1.820, 0.544); force (-5178, 2820, 5922); work (788)
Br9: at (-1.627, -1.480, 2.838); relaxed (-1.611, -1.458, 2.900); force (-156, -1237, 1772); work (40)
H10: at (2.981, 0.402, -1.205); relaxed (2.905, 0.290, -1.148); force (-1120, -1033, -21); work (100)
H11: at (1.616, -1.037, -0.749); relaxed (1.651, -0.939, -0.782); force (1383, 2290, -1429); work (160)
H12: at (1.487, 0.146, -2.341); relaxed (1.487, 0.125, -2.225); force (956, -372, 2318); work (138)
H13: at (-1.344, 1.111, 1.401); relaxed (-1.443, 0.989, 1.351); force (-930, -1470, -595); work (151)
H14: at (-2.620, 0.085, 0.374); relaxed (-2.534, 0.069, 0.283); force (894, 372, 615); work (7)

Sum of the work: 5084 meV. Energy above the relaxed shape: 5081 meV